**Bond dissociation enthalpies, computed (isolated molecules, 298.15 K, some bonds left out, machine-learned potential, ±0.5 kcal/mol)**

NC(=O)C(N)C(=O)OCF:

| bond | radicals formed | bond dissociation enthalpy (kcal/mol) |
| --- | --- | --- |
| N-H | [NH]C(=O)C(N)C(=O)OCF + [H] | 115.9 |
| C-F | [CH2]OC(=O)C(N)C(N)=O + [F] | 115.4 |
| C-H | NC(=O)C(N)C(=O)O[CH]F + [H] | 103.3 |
| C-N | [NH2] + NC([C]=O)C(=O)OCF | 103.2 |
| N-H | [NH]C(C(N)=O)C(=O)OCF + [H] | 102.1 |
| C-O | NC(=O)C(N)[C]=O + [O]CF | 95.6 |
| C-O | NC(=O)C(N)C([O])=O + [CH2]F | 95.0 |
| C-N | NC(=O)[CH]C(=O)OCF + [NH2] | 79.3 |
| C-C | N[CH]C(N)=O + O=[C]OCF | 75.2 |
| C-H | N[C](C(N)=O)C(=O)OCF + [H] | 70.6 |
| C-C | N[C]=O + N[CH]C(=O)OCF | 67.1 |

OB(O)C1CN1C(F)(F)F:

| bond | radicals formed | bond dissociation enthalpy (kcal/mol) |
| --- | --- | --- |
| B-O | [OH] + O[B]C1CN1C(F)(F)F | 151.3 |
| C-F | OB(O)C1CN1[C](F)F + [F] | 125.8 |
| O-H | [O]B(O)C1CN1C(F)(F)F + [H] | 117.1 |
| C-B | O[B]O + FC(F)(F)N1[CH]C1 | 113.3 |
| C-H | OB(O)C1[CH]N1C(F)(F)F + [H] | 108.3 |
| C-H | OB(O)[C]1CN1C(F)(F)F + [H] | 100.8 |
| C-N | OB(O)C1C[N]1 + F[C](F)F | 94.7 |

O=CCS(=O)(=O)NCCc1ccccc1:

| bond | radicals formed | bond dissociation enthalpy (kcal/mol) |
| --- | --- | --- |
| C-H | O=CCS(=O)(=O)NCCc1cc[c]cc1 + [H] | 113.2 |
| C-H | O=CCS(=O)(=O)NCCc1c[c]ccc1 + [H] | 112.8 |
| C-H | O=CCS(=O)(=O)NCCc1[c]cccc1 + [H] | 112.6 |
| C-C | [CH2]CNS(=O)(=O)CC=O + [c]1ccccc1 | 104.7 |
| N-H | O=CCS(=O)(=O)[N]CCc1ccccc1 + [H] | 103.6 |
| C-H | O=C[CH]S(=O)(=O)NCCc1ccccc1 + [H] | 95.8 |
| C-H | O=CCS(=O)(=O)N[CH]Cc1ccccc1 + [H] | 94.6 |
| C-N | [NH]S(=O)(=O)CC=O + [CH2]Cc1ccccc1 | 92.5 |
| C-H | O=[C]CS(=O)(=O)NCCc1ccccc1 + [H] | 91.3 |
| C-H | O=CCS(=O)(=O)NC[CH]c1ccccc1 + [H] | 91.1 |
| C-C | [CH]=O + [CH2]S(=O)(=O)NCCc1ccccc1 | 83.7 |
| N-S | O=CC[S](=O)=O + [NH]CCc1ccccc1 | 78.3 |
| C-C | [CH2]NS(=O)(=O)CC=O + [CH2]c1ccccc1 | 75.1 |
| C-S | [CH2]C=O + O=[S](=O)NCCc1ccccc1 | 65.1 |

COc1cccnc1[N+](=O)[O-]:

| bond | radicals formed | bond dissociation enthalpy (kcal/mol) |
| --- | --- | --- |
| C-H | COc1c[c]cnc1[N+](=O)[O-] + [H] | 113.8 |
| C-H | COc1[c]ccnc1[N+](=O)[O-] + [H] | 113.1 |
| C-H | COc1cc[c]nc1[N+](=O)[O-] + [H] | 110.6 |
| C-O | C[O] + O=[N+]([O-])c1[c]cccn1 | 100.0 |
| C-H | [CH2]Oc1cccnc1[N+](=O)[O-] + [H] | 98.8 |
| C-O | [CH3] + [O]c1cccnc1[N+](=O)[O-] | 67.7 |
| C-N | COc1[c]nccc1 + O=[N+][O-] | 60.9 |

C=Cc1cncc(C(=O)OC)c1:

| bond | radicals formed | bond dissociation enthalpy (kcal/mol) |
| --- | --- | --- |
| C-C | [CH]=C + COC(=O)c1c[c]cnc1 | 116.8 |
| C-H | C=Cc1[c]c(C(=O)OC)cnc1 + [H] | 113.0 |
| C-H | [CH]=Cc1cncc(C(=O)OC)c1 + [H] | 111.3 |
| C-H | C=Cc1cn[c]c(C(=O)OC)c1 + [H] | 108.5 |
| C-C | C=Cc1c[c]cnc1 + CO[C]=O | 107.6 |
| C-H | C=Cc1[c]ncc(C(=O)OC)c1 + [H] | 106.6 |
| C-H | C=[C]c1cncc(C(=O)OC)c1 + [H] | 103.9 |
| C-O | C=Cc1cncc([C]=O)c1 + C[O] | 101.2 |
| C-H | [CH2]OC(=O)c1cncc(C=C)c1 + [H] | 99.4 |
| C-O | C=Cc1cncc(C([O])=O)c1 + [CH3] | 88.7 |

ClCOc1cccc(C2CC2)c1:

| bond | radicals formed | bond dissociation enthalpy (kcal/mol) |
| --- | --- | --- |
| C-H | ClCOc1[c]c(C2CC2)ccc1 + [H] | 113.9 |
| C-H | ClCOc1[c]ccc(C2CC2)c1 + [H] | 113.3 |
| C-H | ClCOc1cc[c]c(C2CC2)c1 + [H] | 113.1 |
| C-C | ClCOc1c[c]ccc1 + [CH]1CC1 | 112.8 |
| C-H | ClCOc1c[c]cc(C2CC2)c1 + [H] | 112.6 |
| C-H | ClCOc1cccc(C2[CH]C2)c1 + [H] | 108.1 |
| C-O | [O]CCl + [c]1cccc(C2CC2)c1 | 100.0 |
| C-H | ClCOc1cccc([C]2CC2)c1 + [H] | 97.6 |
| C-H | Cl[CH]Oc1cccc(C2CC2)c1 + [H] | 97.5 |
| C-Cl | [Cl] + [CH2]Oc1cccc(C2CC2)c1 | 82.5 |
| C-O | [CH2]Cl + [O]c1cccc(C2CC2)c1 | 65.4 |

O=C(O)C(=O)c1ccc(F)cc1:

| bond | radicals formed | bond dissociation enthalpy (kcal/mol) |
| --- | --- | --- |
| C-F | O=C(O)C(=O)c1cc[c]cc1 + [F] | 126.9 |
| C-H | O=C(O)C(=O)c1c[c]c(F)cc1 + [H] | 115.8 |
| C-H | O=C(O)C(=O)c1[c]cc(F)cc1 + [H] | 113.2 |
| C-O | O=[C]C(=O)c1ccc(F)cc1 + [OH] | 106.3 |
| C-C | O=[C]C(=O)O + Fc1cc[c]cc1 | 102.1 |
| C-C | O=[C]O + O=[C]c1ccc(F)cc1 | 80.5 |

C=CCOP(OC)OC:

| bond | radicals formed | bond dissociation enthalpy (kcal/mol) |
| --- | --- | --- |
| C-H | [CH]=CCOP(OC)OC + [H] | 111.9 |
| C-H | C=[C]COP(OC)OC + [H] | 109.0 |
| C-C | [CH]=C + [CH2]OP(OC)OC | 98.6 |
| C-H | [CH2]OP(OC)OCC=C + [H] | 97.9 |
| O-P | C=CC[O] + CO[P]OC | 96.0 |
| O-P | C=CCO[P]OC + C[O] | 95.5 |
| C-H | C=C[CH]OP(OC)OC + [H] | 81.3 |
| C-O | C=CCOP([O])OC + [CH3] | 57.8 |
| C-O | [CH2]C=C + COP([O])OC | 43.7 |